# Calculated geometry (isolated molecules, Å, at the energy minimum)

15
C4H7N2OP
C -2.209 -0.193 -1.826
H 1.869 2.012 0.942
C 1.150 -0.983 1.475
C -0.909 -0.188 -0.208
H 1.689 1.039 -0.534
N -1.647 0.652 -1.030
N -1.025 -1.455 -0.497
O -1.911 -1.468 -1.594
H 0.575 -1.816 1.873
H 0.556 2.364 -0.187
P 0.046 0.452 1.203
C 1.152 1.567 0.253
H -2.878 0.012 -2.644
H 1.898 -0.697 2.215
H 1.647 -1.300 0.559

Structure: CP(C)c1ncon1

23
C7H15N
H 0.711 -3.188 1.667
C -0.585 -3.462 -0.024
H 0.161 1.338 -2.132
C -0.049 -2.616 1.129
H 1.187 3.307 -1.037
H -1.437 2.077 -1.889
H 0.583 3.782 0.565
C 0.099 -0.117 0.979
C 0.545 -1.329 0.650
H -0.993 -4.405 0.336
H -0.848 -2.402 1.840
H -1.372 -2.930 -0.557
H -1.110 0.454 -1.265
H -0.755 -0.018 1.642
C 0.298 3.338 -0.388
N -0.266 2.020 -0.165
C -0.683 1.441 -1.430
H 1.391 -1.407 -0.029
H 1.090 1.721 1.360
H -0.446 3.979 -0.859
H 0.206 -3.690 -0.739
H 1.567 0.945 -0.155
C 0.707 1.163 0.502

Structure: CC/C=C/CN(C)C

26
C6H11F3N4O2
H 0.384 0.815 2.212
F -2.363 -1.251 0.948
H 1.352 -2.029 0.426
F -0.909 -2.825 0.699
O 0.999 3.665 -0.379
C 0.352 1.122 -1.002
H 1.406 0.968 -1.240
N 1.267 -1.073 0.745
C -0.362 -0.222 -0.878
C 0.545 2.950 0.679
N 0.097 -1.109 -1.915
O 0.471 3.398 1.803
H 1.052 -1.400 -1.741
C -0.240 0.751 1.322
N -0.788 -2.199 -2.145
H 1.558 -1.055 1.714
H -1.272 0.935 1.623
H -0.707 -2.455 -3.118
C -0.098 -0.596 0.612
C -1.097 -1.588 1.190
N 0.190 1.705 0.317
H 1.211 4.533 -0.020
H -0.096 1.740 -1.774
F -0.956 -1.683 2.521
H -1.434 -0.091 -1.020
H -0.562 -3.006 -1.577

Structure: NN[C@@H]1CN(C(=O)O)C[C@@]1(N)C(F)(F)F

20
C8H9NO2
C 2.318 0.540 -0.291
H 4.381 0.435 -1.183
H -1.887 -2.657 2.233
H -2.125 1.311 1.942
C -1.548 -1.823 1.633
H 2.965 0.489 -3.517
N -0.547 0.687 0.750
H -3.453 -0.748 1.795
C -1.960 0.684 1.066
O 1.310 0.578 -2.288
C -0.257 0.657 -0.490
O -2.213 -1.688 0.369
C 2.648 0.511 -2.492
H 2.452 0.543 0.775
C -2.454 -0.708 1.375
C 3.315 0.486 -1.309
H -1.014 0.672 -1.278
H -2.567 1.080 0.242
C 1.120 0.595 -0.936
H -0.483 -1.642 1.603

Structure: C(=N\C[C@@H]1CO1)/c1ccco1